**Computed geometry and vibrations (gas phase, Å, at the energy minimum)**

C=Cc1cc(CN[C@H]2CC[C@@H](C(N)=O)NC2)co1, C13H19N3O2:

Vibrational wavenumbers, cm⁻¹: 19, 24, 39, 52, 65, 99, 118, 170, 190, 205, 216, 236, 256, 310, 318, 335, 362, 410, 448, 454, 474, 484, 513, 572, 581, 619, 650, 660, 709, 720, 735, 750, 788, 806, 829, 836, 864, 871, 916, 926, 946, 951, 970, 986, 1008, 1009, 1033, 1043, 1049, 1080, 1097, 1131, 1134, 1145, 1156, 1171, 1176, 1211, 1229, 1251, 1265, 1276, 1306, 1317, 1328, 1331, 1349, 1370, 1378, 1385, 1394, 1406, 1410, 1424, 1439, 1480, 1491, 1494, 1503, 1513, 1518, 1562, 1593, 1645, 1694, 1764, 2943, 2960, 3007, 3026, 3042, 3049, 3055, 3071, 3094, 3116, 3163, 3184, 3257, 3259, 3274, 3461, 3507, 3586, 3735
Zero-point energy: 8.606 eV
Entropy at 298.15 K (vibrations below 60 cm^-1 counted as 60): 558.7 J/(mol K)
Rotational constants (GHz): 0.729, 0.173, 0.153

37
C13H19N3O2
C 0.6332 0.4340 3.8843
C -1.8660 -0.9193 -2.0539
H -2.4088 0.9343 -3.0435
H -0.8651 -2.6345 -1.2235
C 0.7938 0.2572 2.5432
C 0.0051 2.0535 -3.6485
C -0.6775 -1.5558 -1.3369
H 0.2692 0.7200 6.5746
H 1.5881 3.2778 -4.0138
H 1.9948 1.6707 -3.4417
N 1.3177 2.3794 -3.6603
N 0.8455 0.0390 -2.4882
H 0.9106 0.5180 -1.5930
N -0.4858 -0.9177 -0.0362
C -1.5974 0.5332 -2.4395
C -0.0884 -1.5782 3.4272
C 0.5851 -1.3653 -2.1820
H 1.4564 -1.7754 -1.6716
H -1.5197 1.1571 -1.5465
H -1.3875 -0.7108 0.3767
H 1.1865 0.9810 1.8502
H -0.1332 -2.7392 1.0201
H 0.4762 -1.9089 -3.1232
C -0.2871 0.6221 -3.2127
O -0.8842 2.8190 -3.9723
C 0.2788 -1.7260 0.9083
H 1.2928 -1.8400 0.5198
C 0.9181 1.5549 4.7497
H 1.3418 2.4175 4.2525
C 0.6912 1.5752 6.0676
H -0.5111 -2.5275 3.7023
H -2.0700 -1.5003 -2.9571
O 0.0937 -0.6894 4.4392
H 0.9264 2.4493 6.6547
H -0.3904 0.0492 -4.1422
H -2.7570 -0.9916 -1.4260
C 0.3243 -1.0626 2.2422

C=Cc1cc(Cc2nnc(S(C)(=O)=O)c(C(=O)CCN)n2)ncn1, C14H16N6O3S:

Vibrational wavenumbers, cm⁻¹: 4, 17, 20, 45, 54, 68, 78, 91, 96, 140, 145, 155, 166, 196, 203, 215, 222, 230, 240, 253, 265, 300, 320, 341, 381, 391, 428, 435, 448, 458, 493, 515, 526, 553, 575, 587, 612, 646, 684, 701, 735, 778, 784, 807, 813, 827, 854, 906, 910, 912, 940, 953, 968, 974, 980, 988, 995, 1002, 1007, 1015, 1054, 1066, 1080, 1103, 1135, 1155, 1174, 1188, 1201, 1226, 1259, 1272, 1295, 1321, 1324, 1327, 1352, 1358, 1360, 1366, 1386, 1393, 1418, 1426, 1456, 1457, 1470, 1471, 1474, 1504, 1516, 1546, 1560, 1583, 1628, 1656, 1684, 1761, 3020, 3048, 3055, 3083, 3118, 3130, 3156, 3160, 3164, 3176, 3177, 3186, 3190, 3260, 3508, 3600
Zero-point energy: 8.275 eV
Entropy at 298.15 K (vibrations below 60 cm^-1 counted as 60): 669.7 J/(mol K)
Rotational constants (GHz): 0.380, 0.134, 0.128

40
C14H16N6O3S
H 4.9235 0.8088 -0.9125
H -6.1396 2.2173 -0.4445
H -0.9487 -2.3358 -2.7627
H 3.0038 -1.1021 3.1011
H 4.4056 1.5434 -2.4784
O 3.1492 2.2050 0.7246
C -5.6453 1.2865 -0.2109
C -4.5283 0.9265 -0.8471
H 5.2028 2.5516 -1.2353
C -0.7635 -2.2665 -1.6922
N -4.2932 -1.1486 0.3729
C -3.6135 -2.2667 0.5792
C 2.8386 -0.6082 1.0614
C -3.8131 -0.3257 -0.5759
O 4.0244 -0.6854 0.8281
C 2.2233 -0.7737 2.4181
H 0.2988 1.9075 2.0958
N 1.0303 -1.3595 -0.3301
N -2.4987 -2.6717 -0.0400
C 1.9033 -0.3963 -0.1061
O 2.4350 3.2148 -1.4275
C 4.5506 1.6989 -1.4128
C -2.6632 -0.6514 -1.2862
H 2.3391 1.3221 2.8744
C 1.5895 0.5346 2.8989
H -4.0012 -2.9328 1.3390
N 0.5007 0.9221 2.0039
H -0.4516 -3.2297 -1.2991
N 0.4314 -0.2848 -2.3698
C 0.3092 -1.2481 -1.4567
H 1.2754 0.4029 3.9376
H 1.4532 -1.5458 2.3507
H -0.3467 0.4156 2.2250
H -6.0723 0.6485 0.5490
S 3.0004 2.1274 -0.6997
C 1.9976 0.6729 -1.0124
H -2.2685 0.0077 -2.0479
C -2.0287 -1.8510 -0.9798
N 1.2887 0.7066 -2.1220
H -4.0984 1.5630 -1.6100

C=Cc1cc(Cl)ccc1C(F)F, C9H7ClF2:

Vibrational wavenumbers, cm⁻¹: 60, 84, 96, 155, 179, 204, 218, 283, 344, 413, 429, 462, 498, 548, 578, 616, 671, 707, 784, 813, 839, 909, 915, 944, 969, 1019, 1067, 1083, 1101, 1123, 1144, 1218, 1248, 1290, 1314, 1343, 1379, 1411, 1456, 1459, 1524, 1610, 1647, 1680, 3102, 3155, 3182, 3204, 3211, 3221, 3248
Zero-point energy: 3.729 eV
Entropy at 298.15 K (vibrations below 60 cm^-1 counted as 60): 433.4 J/(mol K)
Rotational constants (GHz): 1.443, 0.492, 0.393

19
C9H7ClF2
C -0.5542 0.3431 -1.3881
H -0.6456 -0.1387 -2.3501
C -0.9347 2.2989 -0.0152
C -0.0265 -0.3571 -0.3017
H 0.5747 0.2961 3.0276
C -0.9931 1.6502 -1.2394
H 1.2711 -3.2450 -1.6939
C 0.9287 -2.2233 -1.6288
C 0.4611 -1.7362 -0.4767
H -0.3740 2.0886 2.0370
F -0.2042 -1.4569 2.5158
C 0.0213 0.2917 0.9437
Cl -1.6422 2.4815 -2.6099
C -0.4252 1.6016 1.0720
H 1.0044 -1.6181 -2.5216
C 0.5550 -0.3770 2.1719
H -1.2856 3.3146 0.0819
H 0.4510 -2.3718 0.3970
F 1.8180 -0.8421 1.9785

C=Cc1cc(F)c([C@](OC#N)(C(=O)Nc2nnon2)N(C)C)[nH]1, C12H12FN7O3:

Vibrational wavenumbers, cm⁻¹: 17, 30, 41, 54, 70, 73, 78, 91, 99, 111, 144, 154, 192, 202, 213, 215, 224, 236, 269, 297, 335, 355, 364, 394, 404, 408, 417, 430, 484, 507, 528, 554, 574, 600, 618, 642, 646, 676, 690, 734, 751, 760, 772, 776, 806, 836, 898, 916, 922, 926, 999, 1007, 1028, 1053, 1065, 1079, 1087, 1101, 1124, 1131, 1152, 1189, 1212, 1235, 1248, 1288, 1309, 1322, 1344, 1372, 1431, 1444, 1447, 1477, 1490, 1493, 1508, 1512, 1516, 1534, 1546, 1582, 1636, 1639, 1692, 1797, 2292, 3018, 3034, 3109, 3111, 3149, 3151, 3159, 3184, 3248, 3272, 3626, 3633
Zero-point energy: 6.857 eV
Entropy at 298.15 K (vibrations below 60 cm^-1 counted as 60): 649.9 J/(mol K)
Rotational constants (GHz): 0.461, 0.171, 0.153

35
C12H12FN7O3
C -0.5437 -0.2013 -0.5062
N 5.4996 1.2790 -2.1675
O 0.4428 1.7463 0.5843
C 3.7986 0.6408 -1.0846
C 0.9679 0.1658 2.8957
H -1.0801 -1.8790 1.1964
H -0.8686 -1.7140 2.9414
N -1.9025 -0.0461 -0.3459
C -0.3771 -1.6056 1.9765
N 0.0243 -0.2033 1.8426
H -1.8205 -1.3769 -3.3252
H 1.2450 1.2124 2.8032
C -1.6254 -0.9568 -2.3549
C 0.4093 0.2179 0.5410
N 2.5451 0.8105 -0.5531
O 5.6760 -0.0075 -1.7216
C 1.8552 -0.1514 0.1387
H -5.8969 0.2433 -0.9429
N 4.5666 -0.4066 -1.0218
H 1.8696 -0.4534 2.8721
C -0.6653 2.2681 0.9823
H -2.3223 0.3969 0.4541
H -4.4795 0.7711 0.1067
N 4.3706 1.6806 -1.7884
N -1.6683 2.7405 1.3277
H 0.4728 0.0294 3.8540
H 0.4821 -2.2775 1.9312
H -4.4042 -0.9033 -2.4721
C -2.5649 -0.4826 -1.4528
F 0.8013 -1.0744 -2.2992
C -4.0060 -0.4032 -1.5992
C -4.8331 0.2334 -0.7635
C -0.3727 -0.7609 -1.7539
O 2.2941 -1.2360 0.4207
H 2.1099 1.7037 -0.7158

C=Cc1cc(F)c(S)c(C(F)(F)F)c1OCO, C10H8F4O2S:

Vibrational wavenumbers, cm⁻¹: 47, 52, 72, 76, 99, 119, 156, 180, 192, 217, 235, 245, 275, 299, 324, 336, 358, 364, 416, 442, 468, 505, 520, 551, 569, 624, 628, 657, 689, 725, 729, 806, 832, 881, 904, 938, 972, 1016, 1027, 1029, 1073, 1096, 1117, 1161, 1173, 1205, 1222, 1274, 1283, 1304, 1327, 1357, 1404, 1441, 1448, 1465, 1490, 1530, 1610, 1646, 1676, 2735, 3064, 3128, 3152, 3184, 3210, 3246, 3828
Zero-point energy: 4.552 eV
Entropy at 298.15 K (vibrations below 60 cm^-1 counted as 60): 536.8 J/(mol K)
Rotational constants (GHz): 0.507, 0.428, 0.259

25
C10H8F4O2S
C -0.8943 0.7398 -0.4179
C 0.1757 -1.3497 0.2594
C 0.1624 -0.1774 -0.5057
H -1.5453 3.8936 -1.6843
S -0.9426 -3.0663 2.1525
C -1.9279 0.4723 0.4749
O 1.1761 0.1007 -1.3868
H -1.9082 -2.6046 2.9503
F 0.8094 -3.5979 0.0266
H 1.6479 1.9248 -0.5335
F 2.0120 -2.3676 1.3225
H 3.3836 -0.2229 -0.1088
H 2.7723 1.2310 -1.7489
C -1.8950 -0.6680 1.2405
F 2.1638 -2.1707 -0.8065
C -1.5581 3.0642 -0.9936
C -0.9081 1.9314 -1.2756
H -0.3404 1.8562 -2.1935
C -0.8750 -1.6122 1.1602
F -2.9148 -0.8849 2.0891
C 2.1399 1.0204 -0.8886
C 1.3001 -2.3595 0.1885
H -2.1057 3.1974 -0.0704
O 2.8521 0.5188 0.1918
H -2.7800 1.1312 0.5578

C=Cc1cc(F)c([Si](C)(C)CC(N)=O)c(Sc2[nH]ccc2OC)n1, C16H20FN3O2SSi:

Vibrational wavenumbers, cm⁻¹: 15, 26, 35, 46, 51, 62, 85, 89, 96, 110, 121, 129, 143, 145, 162, 187, 193, 210, 215, 220, 225, 232, 238, 249, 274, 291, 329, 345, 362, 404, 420, 432, 447, 467, 489, 539, 542, 553, 558, 575, 598, 613, 639, 652, 672, 683, 683, 702, 708, 722, 728, 731, 769, 782, 790, 836, 836, 860, 874, 876, 880, 896, 910, 962, 982, 1012, 1027, 1050, 1061, 1094, 1101, 1123, 1156, 1165, 1167, 1180, 1186, 1213, 1246, 1254, 1290, 1292, 1298, 1321, 1322, 1360, 1376, 1436, 1445, 1455, 1457, 1460, 1463, 1466, 1469, 1475, 1483, 1503, 1515, 1524, 1574, 1611, 1622, 1638, 1680, 1735, 3026, 3029, 3032, 3059, 3096, 3105, 3115, 3126, 3134, 3144, 3150, 3157, 3172, 3214, 3250, 3261, 3277, 3558, 3681, 3702
Zero-point energy: 9.254 eV
Entropy at 298.15 K (vibrations below 60 cm^-1 counted as 60): 724.4 J/(mol K)
Rotational constants (GHz): 0.288, 0.175, 0.145

44
C16H20FN3O2SSi
S 1.7216 0.3008 -0.1047
C 2.5762 -3.0353 -1.9203
C -1.5509 -1.1775 2.5893
C -1.0806 -3.4560 1.7269
C -1.2049 3.5871 2.6061
H -2.2457 3.3928 2.3544
H -0.6759 0.0640 -4.5859
C -0.8127 -2.0134 1.7640
H -0.5685 -1.6748 -4.2234
H -1.8262 -3.8203 2.4227
F -1.9994 0.9661 3.3418
H -0.7581 0.8996 -1.8193
C 1.6939 3.1002 1.8797
C -0.0161 -0.7348 -4.2637
C 1.8853 -1.0416 -1.1725
H 3.1174 -3.9638 -1.9000
Si -0.0691 2.6107 1.5095
C -0.4736 -4.2965 0.8849
N 0.1645 -1.5394 0.9751
C -0.5017 3.0047 -0.2881
H 1.9364 2.8738 2.9192
C 1.7346 -2.5188 -2.8872
N -1.6510 1.2572 -1.5216
H -2.4666 0.6887 -1.6639
H 1.8003 4.1784 1.7430
H 1.4839 -2.9918 -3.8195
O -2.8567 2.6224 -0.1877
H 3.1446 -2.2820 -0.0348
H -1.0469 3.3720 3.6618
N 2.6689 -2.1418 -0.9064
H -0.7122 -5.3495 0.8882
C -1.7772 2.2985 -0.6603
H -2.3285 -1.5517 3.2381
C -1.2699 0.1783 2.5434
H 0.8156 -0.8305 -4.9629
H -0.6880 4.0791 -0.3343
C -0.3038 0.7382 1.7189
C 0.3884 -0.2389 0.9632
H 0.3197 2.7556 -0.9576
H -1.0061 4.6481 2.4389
C 1.3001 -1.2614 -2.4049
H 2.4264 2.6057 1.2448
H 0.2617 -3.9321 0.1806
O 0.4508 -0.3699 -2.9756